# Conformers (calculated, gas phase, atoms numbered as in the SMILES, hydrogens last, from a machine-learned potential, ±0.1 kcal/mol)

## N[C@@](O)(Cc1ccc([N+](=O)[O-])cc1)[C@@H]1CO1

conformer: shape | ΔE (kcal/mol)
1: H17-N1-C2-O3 65°; N1-C2-O3-H19 -77°; N1-C2-C4-C5 176°; C2-C4-C5-C6 -100°; C7-C8-N9-O10 0°; hydrogen bond O3-H···O16 2.17 Å | 0.00
2: H17-N1-C2-O3 66°; N1-C2-O3-H19 -72°; N1-C2-C4-C5 -55°; C2-C4-C5-C6 98°; C7-C8-N9-O10 179°; hydrogen bond O3-H···O16 2.22 Å | 0.04
3: H17-N1-C2-O3 70°; N1-C2-O3-H19 -74°; N1-C2-C4-C5 71°; C2-C4-C5-C6 -78°; C7-C8-N9-O10 0°; hydrogen bond O3-H···O16 2.18 Å | 0.91
4: H17-N1-C2-O3 -75°; N1-C2-O3-H19 -38°; N1-C2-C4-C5 -51°; C2-C4-C5-C6 101°; C7-C8-N9-O10 -179° | 1.55
5: H17-N1-C2-O3 -73°; N1-C2-O3-H19 -44°; N1-C2-C4-C5 178°; C2-C4-C5-C6 76°; C7-C8-N9-O10 -1° | 2.09

## N[C@@](O)(Cc1ccccc1)C(F)F

1: H14-N1-C2-O3 -62°; N1-C2-O3-H16 -63°; N1-C2-C4-C5 -55°; C2-C4-C5-C6 99°; N1-C2-C11-F12 -177° | 0.00
2: H14-N1-C2-O3 -74°; N1-C2-O3-H16 -30°; N1-C2-C4-C5 -49°; C2-C4-C5-C6 99°; N1-C2-C11-F12 -59° | 0.67
3: H14-N1-C2-O3 -168°; N1-C2-O3-H16 32°; N1-C2-C4-C5 178°; C2-C4-C5-C6 -101°; N1-C2-C11-F12 48° | 0.79
4: H14-N1-C2-O3 52°; N1-C2-O3-H16 66°; N1-C2-C4-C5 -70°; C2-C4-C5-C6 88°; N1-C2-C11-F12 -59° | 1.24
5: H14-N1-C2-O3 -63°; N1-C2-O3-H16 -177°; N1-C2-C4-C5 -173°; C2-C4-C5-C6 80°; N1-C2-C11-F12 170° | 1.38

## N[C@@](O)(Cc1ccccc1)CC1CC1

1: H15-N1-C2-O3 52°; N1-C2-O3-H17 64°; N1-C2-C4-C5 -62°; C2-C4-C5-C6 91°; N1-C2-C11-C12 -63° | 0.00
2: H15-N1-C2-O3 -76°; N1-C2-O3-H17 -35°; N1-C2-C4-C5 -48°; C2-C4-C5-C6 101°; N1-C2-C11-C12 -59° | 1.12
3: H15-N1-C2-O3 -67°; N1-C2-O3-H17 -52°; N1-C2-C4-C5 -49°; C2-C4-C5-C6 102°; N1-C2-C11-C12 61° | 1.29
4: H15-N1-C2-O3 55°; N1-C2-O3-H17 -157°; N1-C2-C4-C5 178°; C2-C4-C5-C6 74°; N1-C2-C11-C12 164° | 1.48
5: H15-N1-C2-O3 -72°; N1-C2-O3-H17 -44°; N1-C2-C4-C5 174°; C2-C4-C5-C6 66°; N1-C2-C11-C12 -63° | 1.61